Calculated reaction energies (isolated molecules, 298.15 K, ±5 kJ/mol):

| reaction | reaction enthalpy (kJ/mol) | Gibbs energy of reaction (kJ/mol) |
| --- | --- | --- |
| CC(=O)Nc1c(COc2ncc[nH]2)[nH]c(Br)c1C(C)(C)C + C → CC(=O)Nc1c(C)[nH]c(Br)c1C(C)(C)C + COc1ncc[nH]1 | 39 | 22 |